# Computed geometry and vibrations (isolated molecules, Å, at the energy minimum)

## CC(=O)O[C@H]1CCC[C@@H](CN)C1, C9H17NO2

Frequencies (harmonic, cm-1): 42, 63, 74, 87, 110, 147, 202, 217, 227, 292, 299, 330, 381, 432, 457, 484, 510, 571, 615, 666, 795, 836, 860, 880, 899, 926, 955, 963, 982, 1010, 1034, 1062, 1072, 1076, 1089, 1096, 1129, 1153, 1188, 1207, 1243, 1283, 1290, 1294, 1304, 1327, 1344, 1346, 1378, 1382, 1398, 1403, 1408, 1421, 1430, 1481, 1488, 1489, 1495, 1497, 1511, 1517, 1659, 1792, 2979, 2984, 3010, 3020, 3025, 3034, 3056, 3066, 3066, 3083, 3090, 3095, 3105, 3140, 3180, 3502, 3589
Zero-point energy: 162.4 kcal/mol
Entropy at 298.15 K (vibrations below 60 cm^-1 counted as 60): 472.9 J/(mol K)
Rotational constants (GHz): 1.676, 0.482, 0.403

29
CC(=O)O[C@H]1CCC[C@@H](CN)C1 C9H17NO2
H -0.271 -2.989 -0.948
H -0.186 -0.869 2.192
C 0.979 2.719 1.173
H -2.191 -2.017 -3.698
C 0.724 -0.840 1.588
H 1.752 -2.083 0.165
H -1.393 0.367 0.303
C 0.800 -2.081 0.704
H -0.286 3.852 2.457
O 0.555 1.529 1.634
H 1.571 -0.795 2.274
H 0.567 -0.797 -1.719
H -1.572 0.132 -2.633
N -1.372 -1.952 -3.110
C -0.452 0.386 -0.258
H -0.435 1.297 -0.856
C 0.696 0.409 0.734
H -2.455 -1.001 -1.615
H -0.590 -1.770 -3.726
H -1.297 -2.192 0.233
C -1.517 -0.854 -2.155
H 1.638 0.527 0.197
C 0.769 3.793 2.200
C -0.345 -2.115 -0.303
O 1.465 2.886 0.083
H 1.113 4.742 1.804
C -0.372 -0.849 -1.153
H 1.316 3.543 3.106
H 0.789 -2.978 1.323

## OB(O)[C@H]1CCC=C[C@@H]1c1ccccc1, C12H15BO2

Frequencies (harmonic, cm-1): 29, 48, 63, 85, 123, 179, 214, 266, 272, 297, 353, 385, 412, 431, 489, 529, 553, 574, 603, 620, 627, 662, 693, 716, 724, 777, 810, 857, 865, 887, 928, 944, 975, 987, 992, 1000, 1008, 1018, 1031, 1045, 1049, 1058, 1094, 1101, 1109, 1172, 1177, 1191, 1200, 1218, 1232, 1272, 1284, 1297, 1339, 1346, 1366, 1374, 1377, 1405, 1411, 1425, 1483, 1486, 1497, 1529, 1629, 1650, 1700, 2971, 2994, 3011, 3030, 3062, 3104, 3145, 3168, 3169, 3174, 3187, 3196, 3208, 3815, 3848
Zero-point energy: 158.1 kcal/mol
Entropy at 298.15 K (vibrations below 60 cm^-1 counted as 60): 479.1 J/(mol K)
Rotational constants (GHz): 0.885, 0.473, 0.351

30
OB(O)[C@H]1CCC=C[C@@H]1c1ccccc1 C12H15BO2
H -1.005 -2.335 1.336
B -1.959 0.446 -1.167
H -0.031 -4.467 0.560
C -0.992 2.497 0.088
C -0.140 -2.327 0.685
O -2.931 1.290 -1.619
H -1.714 2.456 0.908
C 2.081 -2.312 -0.975
C 1.064 2.266 1.483
C -0.189 0.207 0.762
C 0.409 -3.531 0.247
H -1.410 -1.434 -1.099
H -3.615 0.808 -2.090
H 1.415 0.363 2.280
C 0.407 -1.104 0.293
C -0.718 1.072 -0.403
H 1.980 -0.175 -0.834
C 1.520 -3.526 -0.586
O -2.124 -0.884 -1.431
H -1.031 -0.043 1.419
H 1.843 2.708 2.093
H 1.947 -4.457 -0.929
H 2.950 -2.300 -1.619
C 0.284 3.169 0.576
H -1.454 3.082 -0.705
C 0.834 0.956 1.583
H 0.094 1.137 -1.143
H 0.049 4.097 1.102
H 0.906 3.457 -0.278
C 1.531 -1.115 -0.538

## C=CCCC(=O)C(=O)Cc1ccco1, C11H12O3

Frequencies (harmonic, cm-1): 22, 55, 59, 66, 81, 95, 106, 186, 224, 250, 302, 340, 383, 425, 462, 514, 537, 610, 634, 647, 694, 709, 750, 816, 834, 856, 882, 892, 900, 934, 944, 963, 971, 1016, 1028, 1030, 1056, 1104, 1125, 1163, 1187, 1222, 1237, 1246, 1282, 1315, 1322, 1323, 1350, 1375, 1428, 1452, 1458, 1480, 1494, 1543, 1637, 1695, 1758, 1768, 3041, 3072, 3081, 3091, 3136, 3143, 3147, 3153, 3238, 3259, 3270, 3291
Zero-point energy: 130.3 kcal/mol
Entropy at 298.15 K (vibrations below 60 cm^-1 counted as 60): 494.8 J/(mol K)
Rotational constants (GHz): 1.016, 0.574, 0.497

26
C=CCCC(=O)C(=O)Cc1ccco1 C11H12O3
O -1.624 0.389 -1.874
C -1.036 -1.658 0.795
H 1.012 2.317 -1.502
H -0.263 -2.198 -3.335
H 0.661 1.226 2.911
C -1.714 -0.813 -2.503
C 0.042 1.985 -1.137
H -1.404 -0.374 2.403
O 2.287 0.876 0.163
H -0.716 2.734 -1.354
O -0.678 2.299 1.138
C 1.297 0.568 2.322
H 2.312 0.588 2.713
H 1.518 -0.305 -2.428
C 1.343 1.054 0.901
H 0.796 -1.216 3.394
C -0.664 -0.953 1.862
C -0.298 0.698 -1.801
H -2.708 -1.191 -2.652
C 0.445 -0.288 -2.364
C 0.746 -0.868 2.361
H -2.064 -1.676 0.463
C -0.483 -1.276 -2.826
H 1.389 -1.516 1.764
C 0.123 1.827 0.367
H -0.319 -2.228 0.219

## N#CCCCCO, C5H9NO

Frequencies (harmonic, cm-1): 47, 91, 153, 235, 269, 289, 377, 382, 500, 594, 740, 823, 874, 924, 988, 1009, 1094, 1109, 1120, 1185, 1224, 1262, 1290, 1334, 1356, 1389, 1409, 1458, 1482, 1489, 1498, 1540, 2294, 3012, 3045, 3059, 3064, 3071, 3097, 3114, 3122, 3860
Zero-point energy: 86.2 kcal/mol
Entropy at 298.15 K (vibrations below 60 cm^-1 counted as 60): 367.4 J/(mol K)
Rotational constants (GHz): 4.785, 1.496, 1.418

16
N#CCCCCO C5H9NO
O -1.673 0.660 -1.237
H -0.554 -0.663 -2.387
H -1.089 -1.794 -0.325
C -0.484 -0.091 -1.459
H -1.345 0.061 1.233
H 0.650 -1.554 -0.419
C -0.304 -1.038 -0.293
C 0.647 0.808 1.203
C 2.019 0.389 0.918
H 0.616 1.218 2.211
N 3.089 0.025 0.672
H -0.157 -1.080 1.848
H 0.378 0.577 -1.546
H -1.831 1.213 -2.003
C -0.350 -0.346 1.065
H 0.388 1.616 0.518

## CC(=O)C[C@](O[C@H]1CS[C@](OC=O)(C(=O)O)C1)(C(C)=O)C(F)F, C13H16F2O7S

Frequencies (harmonic, cm-1): 24, 34, 38, 46, 57, 70, 79, 98, 104, 110, 118, 137, 147, 159, 162, 167, 175, 210, 219, 244, 255, 274, 311, 326, 364, 377, 382, 409, 424, 449, 460, 473, 488, 523, 553, 574, 583, 587, 616, 669, 688, 694, 747, 753, 815, 820, 830, 862, 876, 924, 950, 960, 978, 984, 990, 1025, 1035, 1038, 1062, 1081, 1091, 1100, 1126, 1141, 1158, 1169, 1181, 1191, 1194, 1212, 1250, 1256, 1286, 1307, 1318, 1348, 1362, 1383, 1386, 1391, 1398, 1399, 1403, 1418, 1465, 1469, 1475, 1482, 1484, 1485, 1494, 1770, 1787, 1788, 1824, 3036, 3051, 3070, 3071, 3076, 3088, 3102, 3108, 3131, 3132, 3141, 3144, 3154, 3164, 3165, 3775
Zero-point energy: 183.0 kcal/mol
Entropy at 298.15 K (vibrations below 60 cm^-1 counted as 60): 687.1 J/(mol K)
Rotational constants (GHz): 0.412, 0.177, 0.162

39
CC(=O)C[C@](O[C@H]1CS[C@](OC=O)(C(=O)O)C1)(C(C)=O)C(F)F C13H16F2O7S
C 0.450 0.933 1.313
H -2.398 -2.094 0.148
H -3.126 0.121 -1.076
H 2.151 2.270 -2.426
C 0.166 3.108 2.752
F 1.049 -1.173 2.210
C 1.887 2.180 -0.312
O -2.817 -3.310 -2.030
C -2.049 0.279 -1.116
F -0.729 -0.217 3.038
O -1.357 2.472 1.044
C 0.517 0.022 2.546
O -0.052 0.275 0.187
C -1.396 -0.217 0.158
C 1.892 1.289 0.925
H 2.381 1.830 1.734
O 1.623 3.357 -0.194
S -1.322 -0.702 -2.463
O 0.534 -2.281 -1.282
H -0.741 -2.209 0.777
C 1.158 -2.547 -2.442
H 0.645 2.563 3.564
H -3.133 -4.199 -2.236
H -1.952 0.106 1.032
H -1.838 1.331 -1.281
H 2.220 -2.713 -2.247
O -0.908 -4.470 -1.831
O 0.638 -2.580 -3.520
C -0.356 2.209 1.663
C -1.376 -1.732 0.035
C 2.191 1.534 -1.629
H 1.462 0.742 -1.805
H -0.656 3.703 3.138
C -0.880 -2.095 -1.372
H 1.117 0.447 3.349
C -1.500 -3.429 -1.795
H 0.905 3.771 2.300
H 3.178 1.072 -1.594
H 2.420 0.355 0.740

## CC(=O)C[C@](O[C@H]1CS[C@@](OC=O)(C(=O)O)C1)(C(C)=O)C(F)F, C13H16F2O7S

Frequencies (harmonic, cm-1): 8, 30, 42, 57, 64, 70, 79, 96, 101, 114, 124, 129, 148, 153, 165, 166, 175, 204, 215, 231, 254, 290, 306, 313, 328, 348, 356, 397, 414, 429, 471, 482, 493, 530, 544, 566, 575, 577, 613, 650, 674, 729, 748, 773, 803, 814, 832, 852, 865, 904, 930, 936, 989, 995, 997, 1014, 1037, 1049, 1080, 1108, 1117, 1132, 1139, 1150, 1155, 1167, 1181, 1202, 1206, 1215, 1242, 1255, 1275, 1312, 1319, 1359, 1376, 1393, 1395, 1398, 1398, 1405, 1407, 1414, 1451, 1467, 1472, 1477, 1485, 1486, 1502, 1771, 1776, 1785, 1826, 3039, 3051, 3060, 3068, 3081, 3090, 3092, 3100, 3111, 3117, 3141, 3150, 3155, 3166, 3174, 3772
Zero-point energy: 182.9 kcal/mol
Entropy at 298.15 K (vibrations below 60 cm^-1 counted as 60): 691.0 J/(mol K)
Rotational constants (GHz): 0.393, 0.160, 0.144

39
CC(=O)C[C@](O[C@H]1CS[C@@](OC=O)(C(=O)O)C1)(C(C)=O)C(F)F C13H16F2O7S
O 0.251 1.444 3.940
C 0.210 0.716 -0.256
H 1.593 1.289 -1.862
H 1.400 -1.342 -1.659
O -2.027 -3.047 -1.948
C 0.501 -1.894 -1.382
C -0.761 -1.077 -1.628
H -3.915 -2.171 -0.524
C -1.996 -1.977 -1.383
O -0.334 -2.389 0.791
H -0.611 4.901 2.470
C -0.297 1.501 0.942
S 1.866 2.768 0.002
H 0.169 2.332 -1.676
C 0.613 -2.413 0.037
C 1.957 -2.952 0.441
C -3.107 -1.447 -0.535
C 0.635 3.541 2.260
F 0.263 0.012 -3.479
H 2.673 -2.129 0.491
H 0.457 -2.768 -2.038
H -1.062 2.199 0.607
H -2.737 -1.265 0.471
C 0.910 1.737 -1.146
F -1.914 0.043 -3.356
O 1.435 4.038 3.002
O 1.757 1.408 2.251
H -3.448 -0.493 -0.936
C 1.302 1.099 3.480
C 0.904 2.265 1.471
O -0.559 4.075 1.971
H 2.325 -3.655 -0.305
C -0.825 -0.720 -3.116
O -0.906 0.094 -0.857
H -0.873 -1.609 -3.744
H 1.887 -3.433 1.411
H 0.939 -0.018 0.090
H -0.719 0.858 1.710
H 2.042 0.478 3.990